# Electron affinities of radicals (computed, gas phase, 298.15 K, from a machine-learned potential, ±0.03 eV)

radical: anion, electron affinity (eV)
[NH]Cc1cc2ccc([N+](=O)[O-])cc2o1: [NH-]Cc1cc2ccc([N+](=O)[O-])cc2o1, 1.666